Torsional profiles (calculated, isolated molecules, the rest relaxed at each angle, atoms numbered as in the SMILES, hydrogens last, ±0.004 eV):

**O=C(F)CBr**

O1-C2-C4-Br5 angle (degrees): energy (eV)
- 0: 0.000
- 30: 0.030
- 60: 0.057
- 90: 0.017
- 120: 0.003
- 150: 0.038
- 180: 0.067
- 210: 0.038
- 240: 0.003
- 270: 0.017
- 300: 0.057
- 330: 0.030

**FC(F)(F)C1C=CC=CC=C1**

F1-C2-C5-C6 angle (degrees): energy (eV)
- 0: 0.165
- 30: 0.072
- 60: 0.000
- 90: 0.065
- 120: 0.164
- 150: 0.064
- 180: 0.002
- 210: 0.064
- 240: 0.164
- 270: 0.065
- 300: 0.000
- 330: 0.072

**C[C@@H](N)C1CCC1**

C1-C2-C4-C5 angle (degrees): energy (eV)
- 0: 0.237
- 30: 0.117
- 60: 0.072
- 90: 0.141
- 120: 0.200
- 150: 0.055
- 180: 0.000
- 210: 0.131
- 240: 0.216
- 270: 0.095
- 300: 0.030
- 330: 0.147

**P/C=C/c1ccc(Cl)cc1**

C2-C3-C4-C5 angle (degrees): energy (eV)
- 0: 0.001
- 30: 0.010
- 60: 0.092
- 90: 0.165
- 120: 0.090
- 150: 0.010
- 180: 0.001
- 210: 0.010
- 240: 0.090
- 270: 0.165
- 300: 0.092
- 330: 0.010